Computed electron affinities of radicals (isolated molecules, 298.15 K, from a machine-learned potential, ±2 kJ/mol)

radical: anion | electron affinity (kJ/mol)
[CH2]C(=O)Nc1ccncc1N: [CH2-]C(=O)Nc1ccncc1N | 220
CC(=O)[N]c1ccncc1N: CC(=O)[N-]c1ccncc1N | 280
CC(=O)Nc1ccncc1[NH]: CC(=O)Nc1ccncc1[NH-] | 210
[CH2]C(=O)Nc1ccncc1N(C)C: [CH2-]C(=O)Nc1ccncc1N(C)C | 205
CC(=O)[N]c1ccncc1N(C)C: CC(=O)[N-]c1ccncc1N(C)C | 272
[CH2]C(=O)Nc1ccncc1O: [CH2-]C(=O)Nc1ccncc1O | 266
CC(=O)[N]c1ccncc1O: CC(=O)[N-]c1ccncc1O | 323
CC(=O)Nc1ccncc1[O]: CC(=O)Nc1ccncc1[O-] | 266
[CH2]C(=O)Nc1ccncc1OC(C)=O: [CH2-]C(=O)Nc1ccncc1OC(C)=O | 230
CC(=O)[N]c1ccncc1OC(C)=O: CC(=O)[N-]c1ccncc1OC(C)=O | 325
[CH2]C(=O)Oc1cnccc1NC(C)=O: [CH2-]C(=O)Oc1cnccc1NC(C)=O | 277
[CH2]C(=O)Nc1ccncc1S: [CH2-]C(=O)Nc1ccncc1S | 225
CC(=O)[N]c1ccncc1S: CC(=O)[N-]c1ccncc1S | 318
CC(=O)Nc1ccncc1[S]: CC(=O)Nc1ccncc1[S-] | 286
[CH2]C(=O)Nc1ccncc1S(C)(=O)=O: [CH2-]C(=O)Nc1ccncc1S(C)(=O)=O | 246
CC(=O)[N]c1ccncc1S(C)(=O)=O: CC(=O)[N-]c1ccncc1S(C)(=O)=O | 364
[CH2]S(=O)(=O)c1cnccc1NC(C)=O: [CH2-]S(=O)(=O)c1cnccc1NC(C)=O | 284